Conformers of COC(=O)C[Si](C)(C)[C@@H](C)[C@H]1SC[C@H]1NC(=O)c1ccccc1 (calculated, isolated molecules, atoms numbered as in the SMILES, hydrogens last, ±0.4 kJ/mol)

conformer,shape,ΔE (kJ/mol)
1,C1-O2-C3-O4 -1°; O2-C3-C5-Si6 -98°; C3-C5-Si6-C7 47°; C5-Si6-C9-C10 -76°; Si6-C9-C11-S12 61°,0.0
2,C1-O2-C3-O4 -1°; O2-C3-C5-Si6 -98°; C3-C5-Si6-C7 -73°; C5-Si6-C9-C10 -76°; Si6-C9-C11-S12 60°,0.0
3,C1-O2-C3-O4 0°; O2-C3-C5-Si6 90°; C3-C5-Si6-C7 174°; C5-Si6-C9-C10 61°; Si6-C9-C11-S12 -177°,4.7
4,C1-O2-C3-O4 -1°; O2-C3-C5-Si6 -88°; C3-C5-Si6-C7 -138°; C5-Si6-C9-C10 -40°; Si6-C9-C11-S12 169°,7.7
5,C1-O2-C3-O4 1°; O2-C3-C5-Si6 99°; C3-C5-Si6-C7 -167°; C5-Si6-C9-C10 86°; Si6-C9-C11-S12 -173°,7.7